Conformers (calculated, isolated molecules, atoms numbered as in the SMILES, hydrogens last, from a machine-learned potential, ±0.4 kJ/mol)

**C=C[C@@H](CC#N)C[C@@H](C)C=C**

{"conformer": "1", "shape": "C1-C2-C3-C4 118°; C2-C3-C4-C5 68°; C2-C3-C7-C8 -179°; C3-C7-C8-C9 -179°; C7-C8-C10-C11 123°", "energy_above_the_lowest_kj_per_mol": 0.0}
{"conformer": "2", "shape": "C1-C2-C3-C4 -5°; C2-C3-C4-C5 73°; C2-C3-C7-C8 176°; C3-C7-C8-C9 -179°; C7-C8-C10-C11 123°", "energy_above_the_lowest_kj_per_mol": 2.5}
{"conformer": "3", "shape": "C1-C2-C3-C4 115°; C2-C3-C4-C5 61°; C2-C3-C7-C8 59°; C3-C7-C8-C9 61°; C7-C8-C10-C11 117°", "energy_above_the_lowest_kj_per_mol": 4.5}
{"conformer": "4", "shape": "C1-C2-C3-C4 112°; C2-C3-C4-C5 -64°; C2-C3-C7-C8 58°; C3-C7-C8-C9 59°; C7-C8-C10-C11 117°", "energy_above_the_lowest_kj_per_mol": 5.4}
{"conformer": "5", "shape": "C1-C2-C3-C4 112°; C2-C3-C4-C5 -64°; C2-C3-C7-C8 59°; C3-C7-C8-C9 60°; C7-C8-C10-C11 -120°", "energy_above_the_lowest_kj_per_mol": 6.1}

**C=C[C@@H](CC#N)C[C@H](C)C=C**

{"conformer": "1", "shape": "C1-C2-C3-C4 116°; C2-C3-C4-C5 63°; C2-C3-C7-C8 65°; C3-C7-C8-C9 -174°; C7-C8-C10-C11 -119°", "energy_above_the_lowest_kj_per_mol": 0.0}
{"conformer": "2", "shape": "C1-C2-C3-C4 113°; C2-C3-C4-C5 -64°; C2-C3-C7-C8 64°; C3-C7-C8-C9 -175°; C7-C8-C10-C11 -119°", "energy_above_the_lowest_kj_per_mol": 2.5}
{"conformer": "3", "shape": "C1-C2-C3-C4 118°; C2-C3-C4-C5 62°; C2-C3-C7-C8 64°; C3-C7-C8-C9 -168°; C7-C8-C10-C11 15°", "energy_above_the_lowest_kj_per_mol": 5.8}
{"conformer": "4", "shape": "C1-C2-C3-C4 119°; C2-C3-C4-C5 66°; C2-C3-C7-C8 -179°; C3-C7-C8-C9 -59°; C7-C8-C10-C11 121°", "energy_above_the_lowest_kj_per_mol": 6.5}
{"conformer": "5", "shape": "C1-C2-C3-C4 117°; C2-C3-C4-C5 67°; C2-C3-C7-C8 171°; C3-C7-C8-C9 -163°; C7-C8-C10-C11 -131°", "energy_above_the_lowest_kj_per_mol": 7.2}

**O=C(S)/C=C\[C@@H](O)Oc1ccccc1**

{"conformer": "1", "shape": "O1-C2-S3-H15 0°; O1-C2-C4-C5 -14°; C4-C5-C6-O7 74°; C5-C6-O7-H19 -75°; C5-C6-O8-C9 163°; hydrogen bond O7-H···O1 2.04 Å", "energy_above_the_lowest_kj_per_mol": 0.0}
{"conformer": "2", "shape": "O1-C2-S3-H15 -1°; O1-C2-C4-C5 18°; C4-C5-C6-O7 -54°; C5-C6-O7-H19 57°; C5-C6-O8-C9 161°; hydrogen bond O7-H···O1 1.79 Å", "energy_above_the_lowest_kj_per_mol": 0.2}
{"conformer": "3", "shape": "O1-C2-S3-H15 -1°; O1-C2-C4-C5 12°; C4-C5-C6-O7 -49°; C5-C6-O7-H19 56°; C5-C6-O8-C9 158°; hydrogen bond O7-H···O1 1.78 Å", "energy_above_the_lowest_kj_per_mol": 0.3}
{"conformer": "4", "shape": "O1-C2-S3-H15 178°; O1-C2-C4-C5 -19°; C4-C5-C6-O7 76°; C5-C6-O7-H19 -74°; C5-C6-O8-C9 164°; hydrogen bond O7-H···O1 2.04 Å", "energy_above_the_lowest_kj_per_mol": 5.3}
{"conformer": "5", "shape": "O1-C2-S3-H15 0°; O1-C2-C4-C5 -3°; C4-C5-C6-O7 102°; C5-C6-O7-H19 58°; C5-C6-O8-C9 162°", "energy_above_the_lowest_kj_per_mol": 5.8}

**COC[C@@H](C#N)[C@@H]1[C@H](O)C[C@H](Cl)N1CN[C@@H]1CCCN1**

{"conformer": "1", "shape": "C1-O2-C3-C4 -179°; O2-C3-C4-C5 177°; C3-C4-C7-C8 -55°; C7-C8-O9-H29 -68°; C11-N13-C14-N15 -64°", "energy_above_the_lowest_kj_per_mol": 0.0}
{"conformer": "2", "shape": "C1-O2-C3-C4 167°; O2-C3-C4-C5 171°; C3-C4-C7-C8 97°; C7-C8-O9-H29 -39°; C11-N13-C14-N15 -56°; hydrogen bond O9-H···O2 1.84 Å", "energy_above_the_lowest_kj_per_mol": 2.1}
{"conformer": "3", "shape": "C1-O2-C3-C4 -179°; O2-C3-C4-C5 145°; C3-C4-C7-C8 -178°; C7-C8-O9-H29 -76°; C11-N13-C14-N15 96°", "energy_above_the_lowest_kj_per_mol": 6.0}
{"conformer": "4", "shape": "C1-O2-C3-C4 178°; O2-C3-C4-C5 -63°; C3-C4-C7-C8 165°; C7-C8-O9-H29 66°; C11-N13-C14-N15 73°", "energy_above_the_lowest_kj_per_mol": 6.3}
{"conformer": "5", "shape": "C1-O2-C3-C4 -178°; O2-C3-C4-C5 66°; C3-C4-C7-C8 90°; C7-C8-O9-H29 -79°; C11-N13-C14-N15 -58°", "energy_above_the_lowest_kj_per_mol": 10.8}